Computed tautomeric equilibria (isolated molecules, 298.15 K, ±2 kJ/mol)

tautomer A	tautomer B	ΔH (A to B) (kJ/mol)	ΔG (A to B) (kJ/mol)	B at equilibrium (%)
C=C(O)C(CN)Cc1ccccc1	CC(=O)C(CN)Cc1ccccc1	-43	-48	>99
CC(O)=C(CN)Cc1ccccc1	CC(=O)C(CN)Cc1ccccc1	-30	-33	>99
CC(O)=CCC(Br)CN	CC(=O)CCC(Br)CN	-20	-24	>99
C=C(O)CCC(Br)CN	CC(=O)CCC(Br)CN	-55	-55	>99